Conformers (computed, gas phase, atoms numbered as in the SMILES, hydrogens last, from a machine-learned potential, ±0.4 kJ/mol)

**C=C(C)/C=C/C(=C)C=O**

conformer	shape	ΔE (kJ/mol)
1	C1-C2-C4-C5 180°; C4-C5-C6-C7 180°; C5-C6-C8-O9 1°	0.00
2	C1-C2-C4-C5 -180°; C4-C5-C6-C7 -170°; C5-C6-C8-O9 -169°	10.52
3	C1-C2-C4-C5 -37°; C4-C5-C6-C7 179°; C5-C6-C8-O9 0°	12.31
4	C1-C2-C4-C5 -180°; C4-C5-C6-C7 29°; C5-C6-C8-O9 175°	13.91
5	C1-C2-C4-C5 -33°; C4-C5-C6-C7 24°; C5-C6-C8-O9 -1°	16.62

**C=C(C)/C=C\C(=C)C=O**

conformer	shape	ΔE (kJ/mol)
1	C1-C2-C4-C5 54°; C4-C5-C6-C7 -139°; C5-C6-C8-O9 6°	0.00
2	C1-C2-C4-C5 170°; C4-C5-C6-C7 -52°; C5-C6-C8-O9 -2°	0.03
3	C1-C2-C4-C5 -58°; C4-C5-C6-C7 -37°; C5-C6-C8-O9 0°	2.31
4	C1-C2-C4-C5 -172°; C4-C5-C6-C7 -134°; C5-C6-C8-O9 -178°	8.26

**C=C(C)/C=C/C(=C)CC**

conformer	shape	ΔE (kJ/mol)
1	C1-C2-C4-C5 180°; C4-C5-C6-C7 180°; C5-C6-C8-C9 -180°	0.00
2	C1-C2-C4-C5 -179°; C4-C5-C6-C7 177°; C5-C6-C8-C9 -76°	0.78
3	C1-C2-C4-C5 180°; C4-C5-C6-C7 -35°; C5-C6-C8-C9 -65°	10.34
4	C1-C2-C4-C5 180°; C4-C5-C6-C7 -35°; C5-C6-C8-C9 178°	11.25
5	C1-C2-C4-C5 35°; C4-C5-C6-C7 -180°; C5-C6-C8-C9 180°	12.99

**C=C(C)/C=C\C(=C)CC**

conformer	shape	ΔE (kJ/mol)
1	C1-C2-C4-C5 171°; C4-C5-C6-C7 -57°; C5-C6-C8-C9 -69°	0.00
2	C1-C2-C4-C5 175°; C4-C5-C6-C7 -66°; C5-C6-C8-C9 175°	1.03
3	C1-C2-C4-C5 -49°; C4-C5-C6-C7 161°; C5-C6-C8-C9 -56°	1.82
4	C1-C2-C4-C5 176°; C4-C5-C6-C7 -70°; C5-C6-C8-C9 58°	3.03
5	C1-C2-C4-C5 -62°; C4-C5-C6-C7 171°; C5-C6-C8-C9 -165°	3.94

**C=C(C)/C=C/C(=C)N**

conformer	shape	ΔE (kJ/mol)
1	C1-C2-C4-C5 -179°; C4-C5-C6-C7 -170°; C5-C6-N8-H18 43°	0.00
2	C1-C2-C4-C5 -180°; C4-C5-C6-C7 -36°; C5-C6-N8-H18 -43°	9.61
3	C1-C2-C4-C5 34°; C4-C5-C6-C7 172°; C5-C6-N8-H18 -169°	13.51
4	C1-C2-C4-C5 -180°; C4-C5-C6-C7 -32°; C5-C6-N8-H18 159°	13.59
5	C1-C2-C4-C5 -180°; C4-C5-C6-C7 180°; C5-C6-N8-H18 -56°	20.51

**C=C(C)/C=C\C(=C)N**

conformer	shape	ΔE (kJ/mol)
1	C1-C2-C4-C5 -62°; C4-C5-C6-C7 172°; C5-C6-N8-H18 36°	0.00
2	C1-C2-C4-C5 -179°; C4-C5-C6-C7 85°; C5-C6-N8-H18 -24°	5.93
3	C1-C2-C4-C5 174°; C4-C5-C6-C7 -73°; C5-C6-N8-H18 155°	5.97
4	C1-C2-C4-C5 -52°; C4-C5-C6-C7 -56°; C5-C6-N8-H18 -171°	11.57
5	C1-C2-C4-C5 -45°; C4-C5-C6-C7 -72°; C5-C6-N8-H18 157°	13.08